# Electron affinities of radicals, calculated (isolated molecules, 298.15 K, ±3 kJ/mol)

radical,anion,electron affinity (kJ/mol)
CC(C)(C)c1ccc2c(C[NH])c[nH]c2c1,CC(C)(C)c1ccc2c(C[NH-])c[nH]c2c1,83
O=C([CH]S)SCCF,O=C([CH-]S)SCCF,206
[CH2]C(=O)c1cccc(Nc2ccccc2P(C)C)c1,[CH2-]C(=O)c1cccc(Nc2ccccc2P(C)C)c1,206
O=C([CH]Cc1ccccc1)C=CCS,O=C(C=CCS)[CH-]Cc1ccccc1,233
CC(=O)c1cccc([N]c2ccccc2P(C)C)c1,CC(=O)c1cccc([N-]c2ccccc2P(C)C)c1,236
CC(C)(C)c1ccc2c(c1)[N]C=C2CN,CC(C)(C)c1ccc2c(CN)c[n-]c2c1,238
O=C(C=CC[S])CCc1ccccc1,O=C(C=CC[S-])CCc1ccccc1,262
O=C(O)[CH]C(O)C=Cc1ccc([N+](=O)[O-])cc1,O=C(O)[CH-]C(O)C=Cc1ccc([N+](=O)[O-])cc1,262
O=C(C[S])SCCF,O=C(C[S-])SCCF,266
C#Cc1nc([S])cc(C(F)(F)F)n1,C#Cc1nc([S-])cc(C(F)(F)F)n1,352
[C]#Cc1nc(S)cc(C(F)(F)F)n1,[C-]#Cc1nc(S)cc(C(F)(F)F)n1,377
CCOC1=NN=C(C(=O)Nc2nnno2)[N]1,CCOc1nnc(C(=O)Nc2nnno2)[n-]1,396
CCOc1nnc(C(=O)[N]c2nnno2)[nH]1,CCOc1nnc(C(=O)[N-]c2nnno2)[nH]1,413
[O]C(=O)CC(O)C=Cc1ccc([N+](=O)[O-])cc1,O=C([O-])CC(O)C=Cc1ccc([N+](=O)[O-])cc1,414